# Electron affinities of radicals (computed, gas phase, 298.15 K, from a machine-learned potential, ±0.019 eV)

{"radical": "CCC[N]CCC", "anion": "CCC[N-]CCC", "electron_affinity_ev": 0.836}
{"radical": "CCC[N]CN", "anion": "CCC[N-]CN", "electron_affinity_ev": 0.947}
{"radical": "CCCNC[NH]", "anion": "CCCNC[NH-]", "electron_affinity_ev": 0.980}
{"radical": "CCC[N]CN(C)C", "anion": "CCC[N-]CN(C)C", "electron_affinity_ev": 1.024}
{"radical": "CCC[N]CO", "anion": "CCC[N-]CO", "electron_affinity_ev": 1.274}
{"radical": "CCCNC[O]", "anion": "CCCNC[O-]", "electron_affinity_ev": 2.007}
{"radical": "[CH2]C(=O)OCNCCC", "anion": "[CH2-]C(=O)OCNCCC", "electron_affinity_ev": 1.896}
{"radical": "CC[N]CC(C)=O", "anion": "CC[N-]CC(C)=O", "electron_affinity_ev": 1.230}
{"radical": "CCN[CH]C(C)=O", "anion": "CCN[CH-]C(C)=O", "electron_affinity_ev": 1.092}
{"radical": "[CH2]C(=O)CNCC", "anion": "[CH2-]C(=O)CNCC", "electron_affinity_ev": 2.039}
{"radical": "CC[N]CC(F)(F)F", "anion": "CC[N-]CC(F)(F)F", "electron_affinity_ev": 1.342}
{"radical": "CC[N]CC1CC1", "anion": "CC[N-]CC1CC1", "electron_affinity_ev": 0.803}